**Calculated reaction energies (gas phase, 298.15 K, ±0.6 kcal/mol)**

| reaction | reaction enthalpy (kcal/mol) | Gibbs energy of reaction (kcal/mol) |
| --- | --- | --- |
| O=[N+]([O-])C1CCN(c2ccccc2)C1 + nitric acid (O[N+](=O)[O-]) -> O=[N+]([O-])c1cccc(N2CCC([N+](=O)[O-])C2)c1 + water (O) | -31.2 | -29.7 |
| O=[N+]([O-])C1CCNC1 + 3 hydrogen ([H][H]) -> NC1CCNC1 + 2 water (O) | -102.3 | -98.9 |
| O=[N+]([O-])N1CCC(Br)C1 + ammonia (N) -> NC1CCN([N+](=O)[O-])C1 + hydrogen bromide (Br) | 3.1 | 3.5 |
| O=[N+]([O-])N1CCC(C(F)(F)F)C1 + chlorine (ClCl) -> O=[N+]([O-])N1CC(Cl)C(C(F)(F)F)C1 + hydrogen chloride (Cl) | -26.9 | -26.0 |
| O=[N+]([O-])N1CCC(C2CC2)C1 + hydrogen ([H][H]) -> CC(C)C1CCN([N+](=O)[O-])C1 | -37.7 | -29.4 |
| O=[N+]([O-])N1CCC(CO)C1 -> O=CC1CCN([N+](=O)[O-])C1 + hydrogen ([H][H]) | 18.2 | 9.7 |